Computed positions (Å) and forces (kcal/mol/Å, ±0.2), distorted molecules. Atoms in the order of the SMILES, hydrogens last

C=CC/C(=N\O)C(F)F

Energy above the relaxed shape: 6.2 kcal/mol

atom x y z Fx Fy Fz
C1 2.076 0.812 -1.192 -0.3 -0.2 0.1
C2 1.503 0.215 -0.151 0.4 0.2 -0.2
C3 0.354 -0.747 -0.276 -1.1 0.0 0.3
C4 -0.877 -0.235 0.414 5.5 5.4 8.3
N5 -1.094 -0.222 1.671 0.8 0.7 -0.4
O6 -0.020 -0.761 2.377 0.7 -1.3 2.0
C7 -2.002 0.328 -0.393 29.9 64.0 65.3
F8 -2.444 -0.553 -1.166 -45.8 -89.8 -78.8
F9 -1.547 1.336 -1.180 6.7 14.3 -2.0
H10 2.901 1.496 -1.061 0.0 -0.1 0.0
H11 1.730 0.634 -2.202 0.1 0.2 0.1
H12 1.854 0.411 0.854 -0.3 -0.1 0.0
H13 0.123 -0.917 -1.327 0.4 -0.1 -0.2
H14 0.618 -1.702 0.181 0.3 -0.2 -0.1
H15 -0.323 -0.711 3.287 0.3 -0.1 -0.7
H16 -2.815 0.694 0.227 2.5 7.2 6.5

Bond to hydrogen, length, relaxed length, force on H away from its neighbour:
C1–H10 1.080 1.080 -0.1
C1–H11 1.082 1.082 -0.2
C2–H12 1.082 1.082 -0.1
C3–H13 1.089 1.089 0.1
C3–H14 1.091 1.091 0.2
O6–H15 0.960 0.960 -0.8
C7–H16 1.086 1.086 4.3

COCCOC(=S)CS(C)(=O)=O

Energy above the relaxed shape: 43.3 kcal/mol

atom x y z Fx Fy Fz
C1 2.560 -0.237 0.807 -96.0 -4.9 -7.7
O2 1.660 0.146 -0.347 38.3 13.7 19.7
C3 1.515 1.588 -0.378 34.7 -17.8 1.4
C4 0.437 1.916 -1.377 28.7 -68.6 -26.1
O5 -0.780 1.414 -0.891 -13.4 40.4 39.7
C6 -1.373 0.309 -1.217 38.0 -5.4 -62.0
S7 -1.004 -0.537 -2.605 -12.6 2.4 21.6
C8 -2.367 -0.021 -0.221 10.6 -118.9 -27.6
S9 -1.651 -0.853 1.200 -61.4 58.4 82.6
C10 -0.836 -2.163 0.530 178.3 42.5 102.6
O11 -2.793 -1.318 2.041 53.3 13.4 -46.9
O12 -0.746 0.118 1.813 -9.9 -35.3 -16.7
H13 3.507 0.230 0.779 20.4 12.9 -4.0
H14 2.613 -1.336 0.739 4.5 13.3 2.8
H15 1.908 0.067 1.694 32.0 -11.5 -16.5
H16 2.526 2.082 -0.720 -42.0 -16.6 17.3
H17 1.213 1.883 0.644 6.1 7.7 -10.6
H18 0.644 1.365 -2.329 0.8 18.0 12.7
H19 0.386 2.947 -1.498 -11.7 39.8 -7.6
H20 -2.974 -0.854 -0.643 -4.4 22.1 6.4
H21 -2.876 0.758 0.151 -44.8 64.3 29.6
H22 -1.357 -2.832 0.082 -84.4 -89.9 -75.2
H23 0.088 -1.756 -0.035 -38.6 -16.5 14.8
H24 -0.364 -2.744 1.504 -26.6 36.2 -50.5

Bond to hydrogen, length, relaxed length, force on H away from its neighbour:
C1–H13 1.056 1.094 24.1
C1–H14 1.102 1.087 -13.2
C1–H15 1.142 1.092 -34.1
C3–H16 1.176 1.098 -48.1
C3–H17 1.106 1.094 -9.4
C4–H18 1.119 1.087 -19.5
C4–H19 1.039 1.088 40.9
C8–H20 1.114 1.085 -16.6
C8–H21 1.002 1.091 83.7
C10–H22 0.959 1.086 143.7
C10–H23 1.157 1.087 -43.9
C10–H24 1.228 1.088 -67.4

CC(=O)C(=O)/C=C\[C@H](O)C(F)F

Energy above the relaxed shape: 17.0 kcal/mol

atom x y z Fx Fy Fz
C1 1.456 -3.116 -1.308 48.9 62.2 -24.3
C2 0.617 -2.660 -0.234 -8.5 92.3 -15.4
O3 -0.040 -3.316 0.481 -34.2 -49.5 45.8
C4 0.471 -1.049 -0.079 -45.3 -80.1 66.1
O5 1.132 -0.342 -0.736 53.3 57.5 -57.9
C6 -0.474 -0.592 0.985 4.9 67.0 -46.1
C7 -0.890 0.743 0.984 -7.8 -88.3 52.5
C8 -0.445 1.821 0.101 -33.9 29.5 -11.0
O9 0.849 2.209 0.288 57.4 -19.6 -12.1
C10 -1.281 3.088 0.371 -10.3 -45.5 -0.4
F11 -2.574 2.783 0.072 -5.4 3.8 -9.2
F12 -1.290 3.378 1.672 9.0 11.4 15.9
H13 1.141 -2.697 -2.276 -0.6 -7.0 8.6
H14 1.498 -4.132 -1.278 2.3 -65.7 -7.2
H15 2.486 -2.695 -1.148 -18.9 -8.4 -4.1
H16 -0.882 -1.333 1.611 -9.4 -10.7 17.6
H17 -1.595 0.941 1.815 8.5 7.1 -17.8
H18 -0.667 1.539 -0.930 2.1 -0.3 -5.8
H19 1.405 1.469 -0.088 -17.6 25.7 13.8
H20 -0.955 3.915 -0.209 5.9 18.7 -8.9

Bond to hydrogen, length, relaxed length, force on H away from its neighbour:
C1–H13 1.101 1.090 -10.1
C1–H14 1.017 1.084 65.5
C1–H15 1.124 1.089 -21.0
C6–H16 1.052 1.079 21.6
C7–H17 1.108 1.083 -17.5
C8–H18 1.092 1.095 5.1
O9–H19 0.999 0.965 -34.0
C10–H20 1.061 1.087 21.2